# Computed isomers (isolated molecules, 298.15 K)

## C11H13NO2 (±0.2 kcal/mol)

isomer: relative enthalpy (kcal/mol)
CN(/C=C/C=O)COc1ccccc1: 0.0
CN(/C=C\C=O)COc1ccccc1: 5.7

## C13H14O (±0.2 kcal/mol)

C=CC/C=C/c1cccc([C@H]2CO2)c1: 0.0
C=CC/C=C\c1cccc([C@H]2CO2)c1: 1.1

## C11H15F2N5O3 (±0.9 kcal/mol)

N[C@H](c1ccnc([N+](=O)[O-])c1)N(CC(F)F)[C@H]1CNCO1: 0.0
O=[N+]([O-])[C@](CC(F)F)(c1ncncn1)[C@H]1CCCNOC1: 22.5